Reaction enthalpies from bond strengths, computed (gas phase, 298.15 K, bond dissociation enthalpies in kJ/mol, ±2 kJ/mol):

C#CCC(O)C(=O)CC1CO1 + chlorine (ClCl) → C#CCC(O)Cl + O=C(Cl)CC1CO1: ΔH -119 kJ/mol
  broken: C-C in C#CCC(O)C(=O)CC1CO1 342, Cl-Cl in chlorine (ClCl) 242
  formed: C-Cl in C#CCC(O)Cl 350, C-Cl in O=C(Cl)CC1CO1 353